**Calculated tautomeric equilibria (gas phase, 298.15 K, from a machine-learned potential, ±1.7 kJ/mol)**

| tautomer A | tautomer B | ΔH (A to B) (kJ/mol) | ΔG (A to B) (kJ/mol) |
| --- | --- | --- | --- |
| Nc1ccnc(Cl)n1 | N=c1ccnc(Cl)[nH]1 | 56.4 | 56.8 |
| Nc1ccnc(Cl)n1 | N=c1cc[nH]c(Cl)n1 | 72.5 | 71.6 |
| COCC(=O)CC(N)=O | COCC(O)=CC(=N)O | 63.5 | 65.9 |
| COCC(=O)CC(N)=O | COCC(=O)C=C(N)O | 9.3 | 10.0 |
| COCC(=O)CC(N)=O | COC=C(O)C=C(N)O | 97.6 | 97.8 |
| COCC(=O)CC(N)=O | COC=C(O)CC(=N)O | 78.7 | 77.4 |
| O=C(C[SiH3])CCO | OCC=C(O)C[SiH3] | 47.1 | 47.9 |
| O=C(C[SiH3])CCO | OCCC(O)=C[SiH3] | 42.9 | 43.6 |
| CCCOC(=O)C(C)N | CCCOC(O)=C(C)N | 104.5 | 104.5 |
| CCCOC(=O)C(C)N | CCCOC(O)C(C)=N | 74.8 | 75.8 |
| CCCOC(=O)C(C)N | C=C(N)C(O)OCCC | 95.0 | 97.5 |
| O=CCC=NO | O=CCCN=O | 60.0 | 60.0 |
| O=CCC=NO | O=NCC=CO | 92.4 | 96.1 |
| O=CCC=NO | OC=CC=NO | -3.2 | 1.3 |
| O=CCC=NO | O=CC=CNO | 19.5 | 25.1 |
| O=CC1CC(O)OC1=O | O=CC1=C(O)OC(O)C1 | 36.1 | 36.1 |
| O=CC1CC(O)OC1=O | O=C1OC(O)CC1=CO | -1.6 | -1.9 |